Enthalpies of isomers, calculated (isolated molecules, 298.15 K):

C12H14BrFN4O6 (±0.3 kcal/mol)

| isomer | ΔH relative to the lowest isomer listed (kcal/mol) |
| --- | --- |
| C#C[C@]1(NC(=O)[C@]2(F)O[C@@]2(O)C(=O)Br)C[C@H](/C=N\O)[C@@H](O)[C@H]1NN | 0.0 |
| C#C[C@]1(NC(=O)[C@]2(F)O[C@@]2(O)C(=O)Br)C[C@H](/C=N\O)[C@H](O)[C@H]1NN | 1.8 |
| C#C[C@]1(NC(=O)[C@]2(F)O[C@]2(O)C(=O)Br)C[C@@H](/C=N\O)[C@H](O)[C@@H]1NN | 3.3 |
| C#C[C@]1(NC(=O)[C@]2(F)O[C@@]2(O)C(=O)Br)C[C@@H](/C=N/O)[C@H](O)[C@H]1NN | 0.1 |

C4H6ClF3O2S (±0.5 kcal/mol)

| isomer | ΔH relative to the lowest isomer listed (kcal/mol) |
| --- | --- |
| C[S@](=O)C[C@H](Cl)OC(F)(F)F | 12.5 |
| CS(=O)(=O)C[C@H](Cl)C(F)(F)F | 0.0 |
| C[S@](=O)[C@H](Cl)COC(F)(F)F | 14.2 |

C6H10O3S2 (±0.2 kcal/mol)

| isomer | ΔH relative to the lowest isomer listed (kcal/mol) |
| --- | --- |
| C=C(S)CO/C=C/S(C)(=O)=O | 0.0 |
| C=C(S)CO/C=C\S(C)(=O)=O | 1.4 |

C7H8N2O2 (±0.5 kcal/mol)

| isomer | ΔH relative to the lowest isomer listed (kcal/mol) |
| --- | --- |
| CC(=O)Oc1ncccc1N | 8.0 |
| COc1cccnc1C(N)=O | 18.3 |
| NCc1cccnc1C(=O)O | 5.8 |
| CCc1ncccc1[N+](=O)[O-] | 80.5 |
| CC(=O)Nc1ncccc1O | 0.0 |

C10H18BrNO (±0.2 kcal/mol)

| isomer | ΔH relative to the lowest isomer listed (kcal/mol) |
| --- | --- |
| CC(=O)N[C@H]1CCCCCC[C@H]1Br | 0.5 |
| CC(=O)N[C@H]1CCCCCC[C@@H]1Br | 0.0 |

C5H10BrNO4S (±0.2 kcal/mol)

| isomer | ΔH relative to the lowest isomer listed (kcal/mol) |
| --- | --- |
| CO[C@]1(O)CC[C@]1(Br)S(N)(=O)=O | 0.0 |
| CO[C@]1(O)CC[C@@]1(Br)S(N)(=O)=O | 1.6 |

C13H13FN4O4 (±0.3 kcal/mol)

| isomer | ΔH relative to the lowest isomer listed (kcal/mol) |
| --- | --- |
| C=C[C@](O)(F)[C@H](C)c1c(C(=O)O)c(/C=N/O)cc2nn[nH]c12 | 0.0 |
| C=C[C@](O)(F)[C@@H](C)c1c(C(=O)O)c(/C=N\O)cc2nn[nH]c12 | 1.7 |
| C=C[C@](O)(F)[C@@H](C)c1c(C(=O)O)c(/C=N/O)cc2nn[nH]c12 | 0.2 |
| C=C[C@](O)(F)[C@H](C)c1c(C(=O)O)c(/C=N\O)cc2nn[nH]c12 | 3.0 |

C5H11ClN2O (±0.19 kcal/mol)

| isomer | ΔH relative to the lowest isomer listed (kcal/mol) |
| --- | --- |
| CN(C)C/C(CCl)=N\O | 0.0 |
| CN(C)C/C(CCl)=N/O | 0.1 |